Reaction thermochemistry, calculated (gas phase, 298.15 K, from a machine-learned potential, ±3 kJ/mol)

reaction	type	heat of reaction (kJ/mol)	ΔG (kJ/mol)
C#CC(C=C)OC(C)=O + O → C#CC(O)C=C + CC(=O)O	hydrolysis of the C(=O)-O bond	8.8	3.7